**Computed conformers (isolated molecules, atoms numbered as in the SMILES, hydrogens last, machine-learned potential, ±0.4 kJ/mol)**

**N#CC[C@H](C=O)/C=C/CN**

conformer	shape	relative energy (kJ/mol)
1	C2-C3-C4-C5 -176°; C3-C4-C5-O6 -3°; C3-C4-C7-C8 -120°; C7-C8-C9-N10 -5°; C8-C9-N10-H19 -70°	0.0
2	C2-C3-C4-C5 -175°; C3-C4-C5-O6 -5°; C3-C4-C7-C8 -120°; C7-C8-C9-N10 1°; C8-C9-N10-H19 58°	1.7
3	C2-C3-C4-C5 -177°; C3-C4-C5-O6 -6°; C3-C4-C7-C8 -124°; C7-C8-C9-N10 124°; C8-C9-N10-H19 -70°	1.8
4	C2-C3-C4-C5 -172°; C3-C4-C5-O6 2°; C3-C4-C7-C8 6°; C7-C8-C9-N10 6°; C8-C9-N10-H19 72°	3.9
5	C2-C3-C4-C5 72°; C3-C4-C5-O6 7°; C3-C4-C7-C8 -123°; C7-C8-C9-N10 126°; C8-C9-N10-H19 -69°	4.6

**N#CC[C@H](C=O)/C=C\CN**

conformer	shape	relative energy (kJ/mol)
1	C2-C3-C4-C5 -173°; C3-C4-C5-O6 -3°; C3-C4-C7-C8 -102°; C7-C8-C9-N10 121°; C8-C9-N10-H19 170°	0.0
2	C2-C3-C4-C5 -173°; C3-C4-C5-O6 -1°; C3-C4-C7-C8 -112°; C7-C8-C9-N10 17°; C8-C9-N10-H19 -173°	1.7
3	C2-C3-C4-C5 -173°; C3-C4-C5-O6 -2°; C3-C4-C7-C8 -99°; C7-C8-C9-N10 -132°; C8-C9-N10-H19 70°	6.4
4	C2-C3-C4-C5 73°; C3-C4-C5-O6 5°; C3-C4-C7-C8 -135°; C7-C8-C9-N10 -65°; C8-C9-N10-H19 -60°	8.6

**N#CC[C@H](C=O)/C=C\Cl**

conformer	shape	relative energy (kJ/mol)
1	C2-C3-C4-C5 -178°; C3-C4-C5-O6 -3°; C3-C4-C7-C8 -148°	0.0
2	C2-C3-C4-C5 72°; C3-C4-C5-O6 8°; C3-C4-C7-C8 -144°	0.9
3	C2-C3-C4-C5 -173°; C3-C4-C5-O6 19°; C3-C4-C7-C8 76°	3.2
4	C2-C3-C4-C5 66°; C3-C4-C5-O6 -134°; C3-C4-C7-C8 -80°	6.2

**N#CC[C@H](C=O)/C=C/[SiH3]**

conformer	shape	relative energy (kJ/mol)
1	C2-C3-C4-C5 -175°; C3-C4-C5-O6 -5°; C3-C4-C7-C8 -127°	0.0
2	C2-C3-C4-C5 -177°; C3-C4-C5-O6 -4°; C3-C4-C7-C8 98°	1.9
3	C2-C3-C4-C5 -170°; C3-C4-C5-O6 1°; C3-C4-C7-C8 3°	2.0
4	C2-C3-C4-C5 72°; C3-C4-C5-O6 7°; C3-C4-C7-C8 -131°	3.3
5	C2-C3-C4-C5 -69°; C3-C4-C5-O6 -15°; C3-C4-C7-C8 -134°	3.5